Acidities, calculated (isolated molecules, 298.15 K, machine-learned potential, ±0.5 kcal/mol)

COC(O)(Cc1cccs1)C1CO1

ion formed	atom	deprotonation enthalpy (kcal/mol)
COC([O-])(Cc1cccs1)C1CO1	O	353.3

CC(C)c1ccc(C2CC2)c(S)c1

ion formed	atom	deprotonation enthalpy (kcal/mol)
CC(C)c1ccc(C2CC2)c([S-])c1	S	339.6

O=Cc1cnc(C(=O)O)cn1

ion formed	atom	deprotonation enthalpy (kcal/mol)
O=Cc1cnc(C(=O)[O-])cn1	O	331.5

OC(S)Oc1nnns1

ion formed	atom	deprotonation enthalpy (kcal/mol)
OC([S-])Oc1nnns1	S	319.6

CS(=O)(=O)COC=CCC#N

ion formed	atom	deprotonation enthalpy (kcal/mol)
CS(=O)(=O)COC=C[CH-]C#N	C	346.4
[CH2-]S(=O)(=O)COC=CCC#N	C	355.0
CS(=O)(=O)[CH-]OC=CCC#N	C	356.0

NC(=O)CC(O)CS

ion formed	atom	deprotonation enthalpy (kcal/mol)
NC(=O)CC(O)C[S-]	S	336.7
[NH-]C(=O)CC(O)CS	N	345.3
NC(=O)CC([O-])CS	O	350.8
NC(=O)[CH-]C(O)CS	C	360.3

CC(C)c1nc2ccc(C=O)cc2[nH]1

ion formed	atom	deprotonation enthalpy (kcal/mol)
CC(C)c1nc2ccc(C=O)cc2[n-]1	N	330.9